# Isomers of C16H12F3N3OS, computed (isolated molecules, 298.15 K, ±1 kcal/mol)

| isomer | ΔH relative to the lowest isomer listed (kcal/mol) |
| --- | --- |
| NNc1cc(C(F)(F)F)c2cc(NC(=O)c3ccsc3)ccc2c1 | 0.0 |
| O/N=C/c1sncc1NCc1cc(C(F)(F)F)c2ccccc2c1 | 29.1 |